# House of single atoms of C and O, C8O8, computed

Start (Å):
O -2.88 0.10 0.01
C -1.41 -0.14 0.04
O -0.12 -0.04 0.06
C 1.06 0.05 -0.02
O 2.38 0.03 0.07
C 2.80 0.99 -0.04
O 2.76 2.27 0.07
C 2.83 3.66 0.02
O 1.97 4.69 0.01
C 0.99 5.47 0.09
O 0.08 6.42 0.05
C -0.78 5.74 0.09
O -1.64 4.87 0.07
C -2.60 3.91 0.02
O -2.73 2.73 -0.03
C -2.85 1.41 -0.01

Relaxed: C2O3, C3O, CO2 and 2 CO
Energy released: 45.7 eV, ±2%

Heated to 2200 K, 1.5 ps at each temperature: C3O, 2 CO2 (carbon dioxide) and 3 CO (carbon monoxide)

# House of single atoms of Mg, Mg16

Start (Å):
Mg -4.47 -0.01 -0.07
Mg -2.43 0.02 -0.07
Mg -0.27 -0.02 0.00
Mg 1.75 -0.07 -0.08
Mg 3.99 0.04 0.04
Mg 4.32 1.55 -0.00
Mg 4.51 3.54 -0.03
Mg 4.53 5.70 0.02
Mg 3.09 7.26 -0.05
Mg 1.74 8.73 -0.02
Mg 0.17 10.18 -0.05
Mg -1.20 9.19 0.06
Mg -2.82 7.59 -0.12
Mg -4.17 6.12 0.02
Mg -4.46 4.16 0.12
Mg -4.40 2.14 -0.04

Relaxed: Mg16
Energy released: 4453 kJ/mol, ±2%

Relaxed positions (Å):
Mg (0.59, 1.94, 1.50); Mg (-0.63, 4.96, -1.97); Mg (2.05, 3.81, -3.35); Mg (0.38, 1.84, -1.61); Mg (2.41, 0.12, -0.09); Mg (3.23, 0.94, -2.79); Mg (3.04, 3.12, -0.46); Mg (2.30, 6.03, -1.33); Mg (0.71, 4.80, 0.87); Mg (-1.33, 4.16, 3.02); Mg (-0.70, 7.37, -0.14); Mg (0.01, 6.92, 2.77); Mg (-2.89, 6.97, 2.11); Mg (-4.12, 4.25, 1.80); Mg (-3.24, 5.77, -0.69); Mg (-1.92, 3.13, 0.09)

Heated to 2200 K, 1.5 ps at each temperature: Mg5 and 11 Mg

# Star of single atoms of O and Si, Si11O10

Start (Å):
O 0.03 6.24 0.01
Si -0.54 4.45 -0.04
Si -1.13 2.90 -0.00
O -1.77 1.05 0.10
Si -2.14 -0.62 0.01
Si -2.78 -2.35 -0.06
O -3.37 -3.96 0.06
Si -1.58 -3.56 0.06
O -0.14 -2.53 -0.08
O 1.32 -1.35 -0.04
Si 2.63 -0.39 -0.01
Si 4.15 0.52 -0.07
O 5.57 1.75 0.05
O 2.61 1.91 0.04
Si 0.87 1.86 0.04
O -2.63 1.82 -0.07
O -4.47 1.88 0.02
O -4.15 0.65 0.06
Si 1.63 -3.57 0.07
Si 3.03 -4.52 0.03
Si 2.74 -2.17 -0.06

Relaxed: Si11O8 and O2 (oxygen)
Energy released: 1304 kcal/mol, ±2%